## Conformers, calculated (isolated molecules, atoms numbered as in the SMILES, hydrogens last, machine-learned potential, ±0.004 eV)

### C[Si](C)(C)C1=C[C@@H](c2ccc(N)cc2)C1

conformer: shape | ΔE (eV)
1: C1-Si2-C5-C6 1°; C6-C7-C8-C9 42°; C10-C11-N12-H29 -156° | 0.000
2: C1-Si2-C5-C6 -117°; C6-C7-C8-C9 -140°; C10-C11-N12-H29 156° | 0.000

### C[Si](C)(C)C1=C[C@@H](c2ccco2)C1

1: C1-Si2-C5-C6 -1°; C6-C7-C8-C9 5° | 0.000
2: C1-Si2-C5-C6 119°; C6-C7-C8-C9 -133° | 0.005
3: C1-Si2-C5-C6 4°; C6-C7-C8-C9 110° | 0.031

### C[Si](C)(C)[C@@H]1C=C(CF)C1

1: C1-Si2-C5-C6 169°; C6-C7-C8-F9 -118° | 0.000
2: C1-Si2-C5-C6 167°; C6-C7-C8-F9 0° | 0.017

### C[Si](C)(C)[C@@H]1C=C(CO)C1

1: C1-Si2-C5-C6 47°; C6-C7-C8-O9 122°; C7-C8-O9-H24 -55° | 0.000
2: C1-Si2-C5-C6 46°; C6-C7-C8-O9 -5°; C7-C8-O9-H24 -53° | 0.007
3: C1-Si2-C5-C6 -74°; C6-C7-C8-O9 -123°; C7-C8-O9-H24 -171° | 0.043
4: C1-Si2-C5-C6 -73°; C6-C7-C8-O9 127°; C7-C8-O9-H24 173° | 0.045
5: C1-Si2-C5-C6 -73°; C6-C7-C8-O9 0°; C7-C8-O9-H24 179° | 0.046